# Enthalpies of homolysis (computed, gas phase, 298.15 K, from a machine-learned potential, ±0.02 eV)

## CC#CCC(=S)OCS

bond,radicals formed,enthalpy of homolysis (eV)
C-O,CC#CCC([O])=S + [CH2]S,2.421
C-S,[CH2]OC(=S)CC#CC + sulfanyl radical ([SH]),3.226
C-C,[CH2]C#CC + S=[C]OCS,3.313
C-H,CC#C[CH]C(=S)OCS + hydrogen atom ([H]),3.453
S-H,CC#CCC(=S)OC[S] + hydrogen atom ([H]),3.661
C-H,[CH2]C#CCC(=S)OCS + hydrogen atom ([H]),3.955
C-O,CC#CC[C]=S + [O]CS,4.133
C-H,CC#CCC(=S)O[CH]S + hydrogen atom ([H]),4.192
C-C,[C]#CC + [CH2]C(=S)OCS,4.822
C-C,methyl radical ([CH3]) + [C]#CCC(=S)OCS,5.475

## Brc1cc(Cc2ccccc2)no1

bond,radicals formed,enthalpy of homolysis (eV)
C-Br,bromine atom ([Br]) + [c]1cc(Cc2ccccc2)no1,3.653
C-H,Brc1cc([CH]c2ccccc2)no1 + hydrogen atom ([H]),3.674
C-C,[CH2]c1cc(Br)on1 + phenyl radical ([c]1ccccc1),4.094
C-C,Brc1c[c]no1 + benzyl radical ([CH2]c1ccccc1),4.220
C-H,Brc1cc(Cc2[c]cccc2)no1 + hydrogen atom ([H]),4.885
C-H,Brc1cc(Cc2c[c]ccc2)no1 + hydrogen atom ([H]),4.888
C-H,Brc1cc(Cc2cc[c]cc2)no1 + hydrogen atom ([H]),4.901
C-H,Brc1[c]c(Cc2ccccc2)no1 + hydrogen atom ([H]),5.307

## CC(C)C(C)(C)CN

bond,radicals formed,enthalpy of homolysis (eV)
C-C,C[C](C)C(C)C + [CH2]N,3.379
C-C,isopropyl radical (C[CH]C) + C[C](C)CN,3.573
C-N,[CH2]C(C)(C)C(C)C + amino radical ([NH2]),3.698
C-C,C[C](CN)C(C)C + methyl radical ([CH3]),3.721
C-C,methyl radical ([CH3]) + C[CH]C(C)(C)CN,3.726
C-H,CC(C)C(C)(C)[CH]N + hydrogen atom ([H]),3.997
C-H,C[C](C)C(C)(C)CN + hydrogen atom ([H]),4.160
N-H,CC(C)C(C)(C)C[NH] + hydrogen atom ([H]),4.290
C-H,[CH2]C(C)C(C)(C)CN + hydrogen atom ([H]),4.381
C-H,[CH2]C(C)(CN)C(C)C + hydrogen atom ([H]),4.381

## CC(=O)c1cc(-c2ccccc2)n[nH]1

bond,radicals formed,enthalpy of homolysis (eV)
C-C,methyl radical ([CH3]) + O=[C]c1cc(-c2ccccc2)n[nH]1,3.822
C-H,[CH2]C(=O)c1cc(-c2ccccc2)n[nH]1 + hydrogen atom ([H]),4.173
N-H,CC(=O)C1=CC(c2ccccc2)=N[N]1 + hydrogen atom ([H]),4.443
C-C,acetyl radical (C[C]=O) + [c]1cc(-c2ccccc2)n[nH]1,4.645
C-H,CC(=O)c1cc(-c2[c]cccc2)n[nH]1 + hydrogen atom ([H]),4.866
C-H,CC(=O)c1cc(-c2c[c]ccc2)n[nH]1 + hydrogen atom ([H]),4.884
C-H,CC(=O)c1cc(-c2cc[c]cc2)n[nH]1 + hydrogen atom ([H]),4.899
C-H,CC(=O)c1[c]c(-c2ccccc2)n[nH]1 + hydrogen atom ([H]),5.200
C-C,CC(=O)c1c[c]n[nH]1 + phenyl radical ([c]1ccccc1),5.404